Computed positions (Å), displacements from the relaxed shape (Å), forces (kcal/mol/Å, ±0.2) and work on the way back, half of force times distance (kcal/mol), a distorted molecule. Atoms in the order of the SMILES, hydrogens last

COC[C@H](N)C(=O)O

{"atoms": ["C", "O", "C", "C", "N", "C", "O", "O", "H", "H", "H", "H", "H", "H", "H", "H", "H"],
 "positions": [[-2.076, 1.183, 0.755], [-0.819, 0.848, 0.208], [-0.322, -0.362, 0.736], [0.926, -0.702, -0.054], [1.967, 0.393, -0.054], [0.532, -1.171, -1.461], [-0.361, -1.949, -1.656], [1.297, -0.678, -2.435], [-2.015, 1.289, 1.842], [-2.377, 2.13, 0.318], [-2.819, 0.419, 0.514], [-0.081, -0.238, 1.798], [-1.053, -1.166, 0.623], [1.41, -1.562, 0.412], [2.564, 0.359, 0.601], [1.389, 1.278, -0.072], [1.919, -0.074, -1.983]],
 "displacements": [[0.0, 0.0, 0.0], [0.0, 0.0, 0.0], [0.0, 0.0, 0.0], [0.0, 0.0, 0.0], [0.082, -0.005, 0.089], [0.0, 0.0, 0.0], [0.0, 0.0, 0.0], [0.0, 0.0, 0.0], [0.0, 0.0, 0.0], [0.0, 0.0, 0.0], [0.0, 0.0, 0.0], [0.0, 0.0, 0.0], [0.0, 0.0, 0.0], [0.0, 0.0, 0.0], [0.0, 0.0, 0.0], [0.0, 0.0, 0.0], [0.0, 0.0, 0.0]],
 "forces": [[0.0, 0.7, 0.2], [0.5, -0.2, -0.5], [2.1, 2.3, -0.1], [27.2, 5.6, 15.4], [-185.8, 21.2, -164.9], [4.6, 4.9, -0.1], [2.3, 2.5, 1.8], [1.7, 3.1, 2.3], [0.0, 0.0, -0.2], [-0.1, -0.1, 0.0], [-0.1, -0.2, 0.0], [0.0, -0.3, -0.2], [0.2, 0.0, -0.4], [-3.7, -3.6, -0.2], [118.1, -8.3, 141.0], [32.3, -26.4, 7.2], [0.7, -1.5, -1.5]],
 "work": [[0.0], [0.0], [0.0], [0.0], [15.0], [0.0], [0.0], [0.0], [0.0], [0.0], [0.0], [0.0], [0.0], [0.0], [0.0], [0.0], [0.0]]}

Sum of the work: 15.0 kcal/mol. Energy above the relaxed shape: 13.5 kcal/mol